Distorted molecules: calculated positions (Å) and forces (meV/Å, ±9); atoms in the order of the SMILES, hydrogens last

COP(=O)(C/C=C\CN)OC

Energy above the relaxed shape: 1591 meV

atom,x (Å),y (Å),z (Å),Fx (meV/Å),Fy (meV/Å),Fz (meV/Å)
C1,1.294,1.463,-3.123,-2977,566,4379
O2,1.622,0.654,-1.900,-1232,57,-309
P3,0.494,0.524,-0.713,1335,2965,-2638
O4,-0.885,0.337,-1.188,306,-737,459
C5,1.302,-0.606,0.340,-2229,-4103,-645
C6,0.661,-0.634,1.679,-3616,-1320,998
C7,-0.541,-1.275,2.094,3854,1695,232
C8,-1.351,-2.309,1.419,-2115,1393,-1447
N9,-1.078,-2.448,-0.019,293,-6620,1621
O10,0.638,2.015,-0.051,279,-2004,-497
C11,-0.471,2.499,0.657,-60,3328,-266
H12,1.973,1.296,-3.849,2564,-397,-1864
H13,0.309,1.219,-3.493,-247,-524,4
H14,1.177,2.488,-2.736,658,-158,-631
H15,1.087,-1.684,-0.123,588,2267,589
H16,2.332,-0.472,0.438,1600,551,-201
H17,1.107,0.053,2.356,110,331,796
H18,-0.765,-1.107,3.167,-81,-63,-823
H19,-2.446,-1.981,1.489,1112,-535,635
H20,-1.230,-3.244,1.947,-17,-343,-82
H21,-1.277,-1.692,-0.546,-1201,3042,-1931
H22,-1.597,-3.357,-0.388,1425,2912,885
H23,-0.425,2.288,1.696,254,-465,955
H24,-0.351,3.647,0.562,-629,-1745,179
H25,-1.435,2.180,0.285,25,-96,-401

Bond to hydrogen, length, relaxed length, force on H away from its neighbour:
C1–H12 1.008 1.084 3136
C1–H13 1.080 1.088 342
C1–H14 1.102 1.088 -438
C5–H15 1.193 1.088 -2384
C5–H16 1.043 1.089 1632
C6–H17 1.063 1.085 767
C7–H18 1.109 1.085 -790
C8–H19 1.145 1.099 -1178
C8–H20 1.081 1.093 255
N9–H21 0.943 1.016 3772
N9–H22 1.110 1.011 -3346
C11–H23 1.061 1.088 1038
C11–H24 1.158 1.086 -1810
C11–H25 1.081 1.087 144

C=C/C=C(\C#CC)C=O

Energy above the relaxed shape: 530 meV

atom,x (Å),y (Å),z (Å),Fx (meV/Å),Fy (meV/Å),Fz (meV/Å)
C1,0.952,-3.143,0.283,-10,20,-27
C2,0.580,-1.856,0.239,11,-13,17
C3,0.130,-1.217,-0.975,0,-17,21
C4,-0.258,0.077,-1.072,-7,40,10
C5,-0.270,0.985,0.023,2,-36,-25
C6,-0.294,1.781,0.932,81,233,76
C7,-0.329,2.747,2.022,1775,2690,-916
C8,-0.693,0.564,-2.401,18,-69,16
O9,-1.064,1.687,-2.636,-19,62,-15
H10,1.285,-3.600,1.202,4,-10,6
H11,0.928,-3.762,-0.604,1,6,11
H12,0.608,-1.246,1.134,0,-3,-5
H13,0.099,-1.823,-1.874,0,-1,-17
H14,-1.354,3.049,2.229,92,176,-64
H15,0.092,2.322,2.931,129,155,-43
H16,0.355,3.815,1.710,-2075,-3232,959
H17,-0.651,-0.205,-3.193,1,-1,-4

Bond to hydrogen, length, relaxed length, force on H away from its neighbour:
C1–H10 1.079 1.079 11
C1–H11 1.082 1.082 -12
C2–H12 1.083 1.083 -6
C3–H13 1.085 1.085 15
C7–H14 1.088 1.088 -50
C7–H15 1.088 1.088 -47
C7–H16 1.306 1.089 -3959
C8–H17 1.105 1.105 4

CN(C)/C=C/[C@H](O)c1cccs1

Energy above the relaxed shape: 11674 meV

atom,x (Å),y (Å),z (Å),Fx (meV/Å),Fy (meV/Å),Fz (meV/Å)
C1,-0.777,1.261,-3.377,25718,22725,6021
N2,0.201,0.925,-2.356,-19,-2721,4580
C3,1.611,1.570,-2.143,-7666,1971,5168
C4,-0.533,0.472,-1.019,-4098,-207,-22328
C5,-0.173,0.623,0.057,8008,2093,16648
C6,-0.891,0.071,1.178,-4509,580,618
O7,-1.439,1.135,1.992,773,75,605
C8,-0.228,-0.790,2.085,534,-7583,-1520
C9,-0.141,-2.457,1.939,-6528,9333,-7554
C10,0.349,-2.958,2.949,6396,-845,7322
C11,1.187,-2.098,3.799,-6029,2405,-7866
S12,0.702,-0.440,3.316,2565,-581,3231
H13,-0.053,1.353,-4.280,-1298,-359,697
H14,-0.927,2.350,-3.258,-1634,-546,-125
H15,-1.308,0.752,-3.593,-21373,-19901,-7302
H16,2.027,0.933,-1.434,1520,-1308,365
H17,1.870,1.631,-3.097,2407,1053,-3544
H18,1.321,2.562,-1.357,1416,-1825,-2876
H19,-1.428,0.106,-1.593,319,-233,2211
H20,0.830,1.019,0.463,-1362,-204,-1345
H21,-1.876,-0.312,0.798,1183,-1001,-22
H22,-1.464,1.776,1.312,-562,1843,-369
H23,-0.839,-2.786,1.152,813,-432,580
H24,0.475,-3.960,2.979,213,-3204,730
H25,1.619,-2.242,4.627,3214,-1129,6074

Bond to hydrogen, length, relaxed length, force on H away from its neighbour:
C1–H13 1.161 1.089 -1380
C1–H14 1.106 1.097 -330
C1–H15 0.767 1.089 30075
C3–H16 1.040 1.087 1658
C3–H17 0.990 1.087 4108
C3–H18 1.298 1.098 -3451
C4–H19 1.124 1.086 -1307
C5–H20 1.152 1.082 -1730
C6–H21 1.123 1.096 -689
O7–H22 0.935 0.959 1547
C9–H23 1.102 1.080 -800
C10–H24 1.010 1.079 3226
C11–H25 0.945 1.077 6964

N[C@H]1CSCS1

Energy above the relaxed shape: 2068 meV

atom,x (Å),y (Å),z (Å),Fx (meV/Å),Fy (meV/Å),Fz (meV/Å)
N1,-1.675,-0.725,-0.245,-4004,854,-4952
C2,-0.892,0.375,0.146,4050,-2835,792
C3,0.074,-0.144,1.342,-2029,-1206,-4086
S4,1.186,-1.124,0.299,1640,863,347
C5,1.648,0.391,-0.743,2375,-2816,3363
S6,0.227,1.156,-1.079,-3577,2601,-1211
H7,-2.377,-0.262,-1.117,2029,-1671,3307
H8,-1.216,-1.396,-0.861,628,152,610
H9,-1.522,1.026,0.547,-2489,3391,1378
H10,-0.544,-0.893,1.810,29,215,879
H11,0.375,0.716,1.846,1178,808,1258
H12,2.207,0.041,-1.530,547,-1190,-2496
H13,2.452,0.878,-0.210,-377,835,810

Bond to hydrogen, length, relaxed length, force on H away from its neighbour:
N1–H7 1.211 1.011 -4195
N1–H8 1.020 1.014 -186
C2–H9 0.991 1.089 4369
C3–H10 1.078 1.088 216
C3–H11 1.041 1.089 1617
C5–H12 1.027 1.086 2616
C5–H13 1.081 1.087 495